# Computed geometry (isolated molecules, Å, at the energy minimum)

23
C7H12N2O2
H 2.11 -1.15 2.47
N -2.70 -1.51 -2.31
C 2.07 -0.08 2.28
H 0.17 2.02 0.27
C -2.39 0.78 -1.45
C 1.35 -0.46 -0.05
H -3.54 -1.15 -2.74
N -2.90 1.71 -1.00
H 3.06 0.25 1.95
C -0.74 -0.94 -1.01
C -1.77 -0.44 -2.02
H 1.42 -1.54 0.10
H 1.88 2.16 0.68
O -0.95 -1.84 -0.25
H -2.95 -1.98 -1.45
C 0.92 1.77 1.02
H -1.24 -0.14 -2.93
H 2.28 -0.09 -0.47
H 1.85 0.42 3.22
H 0.65 2.27 1.94
C 1.01 0.26 1.24
O 0.36 -0.20 -1.08
H 0.05 -0.11 1.58
SMILES: CC(C)COC(=O)[C@@H](N)C#N